Bonds broken and formed (computed, isolated molecules, 298.15 K, bond dissociation enthalpies in kJ/mol, machine-learned potential, ±2 kJ/mol)

CN(C)CNS(=O)(=O)CC#N + F (hydrogen fluoride) → CN(C)CF + N#CCS(N)(=O)=O; broken C-N in CN(C)CNS(=O)(=O)CC#N 369.3, F-H in F (hydrogen fluoride) 570.3; formed C-F in CN(C)CF 464.9, N-H in N#CCS(N)(=O)=O 452.8; ΔH 939.6 - 917.7 = 21.9 kJ/mol

CC(=O)NCC(C)(C)CN + OO (hydrogen peroxide) → NCO + CC(=O)NCC(C)(C)O; broken C-C in CC(=O)NCC(C)(C)CN 344.6, O-O in OO (hydrogen peroxide) 209.5; formed C-O in NCO 386.6, C-O in CC(=O)NCC(C)(C)O 412.9; ΔH 554.1 - 799.5 = -245.4 kJ/mol